# Calculated interaction energies (isolated molecules, molecules kept rigid in the shapes that they have in contact, zero with the same shapes far apart, from a machine-learned potential, ±0.4 kJ/mol)

## C#CC[C@@H](N)F and c1cnc[nH]1, N···H

distance (Å): energy (kJ/mol)
- 1.66: -13.9
- 1.86: -29.1
- 2.06: -32.6
- 2.26: -30.7
- 2.46: -26.8
- 2.76: -20.5
- 3.06: -15.2
- 3.56: -9.1
- 4.06: -5.5
- 5.06: -2.2
- 6.06: -1.0
- 8.06: -0.3

## OCC(F)(F)F and tetrahydrofuran (C1CCOC1), H···O

- 1.38: -9.3
- 1.58: -35.7
- 1.78: -41.1
- 1.98: -38.4
- 2.18: -32.9
- 2.48: -24.6
- 2.78: -17.9
- 3.28: -10.7
- 3.78: -6.6
- 4.78: -3.0
- 5.78: -1.5
- 7.78: -0.6

## C=CC[C@@H](C)F and ethane (CC), C···C

- 3.44: -2.8
- 3.64: -5.9
- 3.84: -6.7
- 4.04: -6.2
- 4.24: -5.4
- 4.54: -4.1
- 4.84: -3.0
- 5.34: -1.7
- 5.84: -1.0
- 6.84: -0.4
- 7.84: -0.2
- 9.84: 0.0

## O=C(O)C1=CC1 and 2-pyridone (O=c1cccc[nH]1), H···O

- 1.19: -19.0
- 1.39: -81.6
- 1.59: -94.3
- 1.79: -87.8
- 1.99: -75.3
- 2.29: -56.1
- 2.59: -40.7
- 3.09: -24.1
- 3.59: -14.9
- 4.59: -6.6
- 5.59: -3.4
- 7.59: -1.3

## C=CCCS and ethane (CC), S···H

- 2.64: -3.1
- 2.84: -7.4
- 3.04: -8.4
- 3.24: -7.8
- 3.44: -6.8
- 3.74: -5.1
- 4.04: -3.6
- 4.54: -2.1
- 5.04: -1.2
- 6.04: -0.5
- 7.04: -0.2
- 9.04: -0.1

## chloromethane (CCl) and 2-hydroxypyridine (Oc1ccccn1), Cl···H

- 2.04: -3.3
- 2.24: -12.8
- 2.44: -14.8
- 2.64: -13.7
- 2.84: -11.6
- 3.14: -8.5
- 3.44: -6.0
- 3.94: -3.3
- 4.44: -1.9
- 5.44: -0.7
- 6.44: -0.3
- 8.44: -0.1